Electron affinities of radicals, calculated (isolated molecules, 298.15 K, ±1.8 kJ/mol)

radical,anion,electron affinity (kJ/mol)
CC(=O)[CH]C1CO1,CC(=O)[CH-]C1CO1,197.8
[CH2]C(=O)CC1CO1,[CH2-]C(=O)CC1CO1,198.2
[O]B(O)c1ccsn1,[O-]B(O)c1ccsn1,335.4